# Bond dissociation enthalpy by substituent, calculated (isolated molecules, 298.15 K, ±0.5 kcal/mol)

substituent: molecule; product; bond dissociation enthalpy (kcal/mol)
dimethylphosphino: CP(C)C(=O)Cc1cccs1; CP(C)[C]=O + [CH2]c1cccs1; 61.8
mercapto: O=C(S)Cc1cccs1; O=[C]S + [CH2]c1cccs1; 65.3
H: O=CCc1cccs1; [CH]=O + [CH2]c1cccs1; 67.8
phenyl: O=C(Cc1cccs1)c1ccccc1; O=[C]c1ccccc1 + [CH2]c1cccs1; 68.6
chloromethyl: O=C(CCl)Cc1cccs1; O=[C]CCl + [CH2]c1cccs1; 69.1
2-hydroxyethyl: O=C(CCO)Cc1cccs1; O=[C]CCO + [CH2]c1cccs1; 69.6
carboxymethyl: O=C(O)CC(=O)Cc1cccs1; O=[C]CC(=O)O + [CH2]c1cccs1; 71.0
methoxy: COC(=O)Cc1cccs1; CO[C]=O + [CH2]c1cccs1; 77.2